**Computed bond lengths and angles (isolated molecules, atoms numbered as in the SMILES, hydrogens last)**

**COC(=O)Cc1noc2c(OC)nncc12**

bond: length (Å)
C1-O2: 1.436
O2-C3: 1.336
C3=O4: 1.203
C3-C5: 1.511
C5-C6: 1.489
C6:N7: 1.305
N7:O8: 1.404
O8:C9: 1.339
C9:C10: 1.408
C10-O11: 1.332
O11-C12: 1.432
C10:N13: 1.311
N13:N14: 1.359
N14:C15: 1.314
C15:C16: 1.409
C16:C6: 1.435
C16:C9: 1.368

angle: value (degrees)
C1-O2-C3: 114.4
O2-C3-O4: 124.3
O2-C3-C5: 110.6
O4-C3-C5: 125.1
C3-C5-C6: 112.8
C5-C6-N7: 118.9
C5-C6-C16: 130.4
N7-C6-C16: 110.7
C6-N7-O8: 107.7
N7-O8-C9: 107.0
O8-C9-C10: 129.1
O8-C9-C16: 111.6
C10-C9-C16: 119.2
C9-C10-O11: 118.7

**COC(=O)Cc1snnc1SC1(C(C)C)CCNCC1**

bond: length (Å)
C1-O2: 1.434
O2-C3: 1.338
C3=O4: 1.202
C3-C5: 1.516
C5-C6: 1.494
C6:S7: 1.689
S7:N8: 1.688
N8:N9: 1.283
N9:C10: 1.374
C10-S11: 1.750
S11-C12: 1.858
C12-C13: 1.552
C13-C14: 1.529
C13-C15: 1.528
C12-C16: 1.534
C16-C17: 1.532
C17-N18: 1.459
N18-C19: 1.457
C19-C20: 1.531
C10:C6: 1.379
C20-C12: 1.530

angle: value (degrees)
C1-O2-C3: 114.5
O2-C3-O4: 124.1
O2-C3-C5: 112.0
O4-C3-C5: 123.9
C3-C5-C6: 114.2
C5-C6-S7: 125.3
C5-C6-C10: 127.2
S7-C6-C10: 107.5
C6-S7-N8: 93.3
S7-N8-N9: 111.3
N8-N9-C10: 114.1
N9-C10-S11: 121.4
N9-C10-C6: 113.7
S11-C10-C6: 124.8

**COC(=O)Cn1nnnc1Cl**

bond: length (Å)
C1-O2: 1.437
O2-C3: 1.333
C3=O4: 1.199
C3-C5: 1.518
C5-N6: 1.436
N6:N7: 1.348
N7:N8: 1.288
N8:N9: 1.361
N9:C10: 1.308
C10-Cl11: 1.687
C10:N6: 1.341

angle: value (degrees)
C1-O2-C3: 114.4
O2-C3-O4: 125.6
O2-C3-C5: 109.5
O4-C3-C5: 124.9
C3-C5-N6: 111.3
C5-N6-N7: 121.9
C5-N6-C10: 130.7
N7-N6-C10: 107.3
N6-N7-N8: 106.6
N7-N8-N9: 111.4
N8-N9-C10: 104.8
N9-C10-Cl11: 127.0
N9-C10-N6: 110.0
Cl11-C10-N6: 123.1

**COC(=O)N(C(=O)[C@H](c1cc(Br)n[nH]1)[C@@H](S)Br)[C@H]1COCO1**

bond: length (Å)
C1-O2: 1.435
O2-C3: 1.322
C3=O4: 1.208
C3-N5: 1.397
N5-C6: 1.404
C6=O7: 1.208
C6-C8: 1.528
C8-C9: 1.498
C9:C10: 1.381
C10:C11: 1.406
C11-Br12: 1.864
C11:N13: 1.323
N13:N14: 1.344
C8-C15: 1.529
C15-S16: 1.807
C15-Br17: 1.950
N5-C18: 1.461
C18-C19: 1.544
C19-O20: 1.416
O20-C21: 1.399
C21-O22: 1.412
N14:C9: 1.350
O22-C18: 1.412

angle: value (degrees)
C1-O2-C3: 114.9
O2-C3-O4: 124.4
O2-C3-N5: 110.5
O4-C3-N5: 125.1
C3-N5-C6: 122.3
C3-N5-C18: 120.2
C6-N5-C18: 116.7
N5-C6-O7: 121.2
N5-C6-C8: 118.9
O7-C6-C8: 119.7
C6-C8-C9: 108.8
C6-C8-C15: 108.1
C9-C8-C15: 110.9
C8-C9-C10: 131.6

**COC(=O)N(C(=O)[C@H](c1cc(Br)n[nH]1)[C@@H](S)Br)[C@@H]1COCO1**

bond: length (Å)
C1-O2: 1.437
O2-C3: 1.331
C3=O4: 1.209
C3-N5: 1.395
N5-C6: 1.403
C6=O7: 1.208
C6-C8: 1.529
C8-C9: 1.498
C9:C10: 1.381
C10:C11: 1.406
C11-Br12: 1.864
C11:N13: 1.323
N13:N14: 1.344
C8-C15: 1.529
C15-S16: 1.806
C15-Br17: 1.950
N5-C18: 1.478
C18-C19: 1.538
C19-O20: 1.415
O20-C21: 1.403
C21-O22: 1.421
N14:C9: 1.350
O22-C18: 1.403

angle: value (degrees)
C1-O2-C3: 114.2
O2-C3-O4: 123.3
O2-C3-N5: 111.8
O4-C3-N5: 124.9
C3-N5-C6: 121.4
C3-N5-C18: 119.7
C6-N5-C18: 118.1
N5-C6-O7: 120.2
N5-C6-C8: 120.1
O7-C6-C8: 119.6
C6-C8-C9: 108.9
C6-C8-C15: 108.1
C9-C8-C15: 110.5
C8-C9-C10: 131.4

**COC(=O)N(C(=O)[C@H]1C[C@@H]1N)c1cncnc1**

bond: length (Å)
C1-O2: 1.434
O2-C3: 1.338
C3=O4: 1.204
C3-N5: 1.392
N5-C6: 1.423
C6=O7: 1.212
C6-C8: 1.468
C8-C9: 1.516
C9-C10: 1.475
C10-N11: 1.427
N5-C12: 1.430
C12:C13: 1.384
C13:N14: 1.332
N14:C15: 1.333
C15:N16: 1.333
N16:C17: 1.331
C10-C8: 1.539
C17:C12: 1.385

angle: value (degrees)
C1-O2-C3: 113.9
O2-C3-O4: 124.2
O2-C3-N5: 109.9
O4-C3-N5: 125.9
C3-N5-C6: 124.8
C3-N5-C12: 119.6
C6-N5-C12: 115.4
N5-C6-O7: 117.7
N5-C6-C8: 119.4
O7-C6-C8: 122.8
C6-C8-C9: 116.2
C6-C8-C10: 115.2
C9-C8-C10: 57.7
C8-C9-C10: 61.9